# Vibrations of CC(=O)O[C@H](CC#N)CS(C)(=O)=O, C7H11NO4S, calculated (gas phase, harmonic)

Harmonic vibrations (cm^-1): 44, 48, 53, 70, 86, 94, 144, 164, 189, 212, 247, 288, 320, 343, 369, 382, 425, 456, 473, 527, 612, 638, 665, 728, 808, 845, 883, 906, 968, 973, 985, 1010, 1038, 1075, 1086, 1123, 1158, 1199, 1267, 1278, 1289, 1355, 1362, 1372, 1377, 1410, 1420, 1452, 1456, 1464, 1475, 1479, 1486, 1794, 2301, 3066, 3068, 3072, 3078, 3099, 3133, 3143, 3144, 3172, 3181, 3186
Zero-point energy: 485 kJ/mol
Entropy at 298.15 K (vibrations below 60 cm^-1 counted as 60): 510.8 J/(mol K)
Rotational constants (GHz): 0.854, 0.556, 0.385